Geometry (computed, isolated molecules, Å, at the energy minimum)

20
C6H7F3O4
H 2.06 -4.05 1.08
C 1.39 -2.21 1.85
C -1.51 0.64 -1.45
H 2.26 -0.37 1.17
F -1.19 4.04 -2.04
H 0.68 -2.64 2.54
H 2.82 -2.54 0.34
O -1.01 1.90 -1.87
F -2.21 3.07 -0.40
H -2.59 0.62 -1.52
O -1.21 0.40 -0.10
C -1.83 2.95 -1.67
H -1.03 -0.09 -2.08
H 1.63 -0.32 2.83
C 2.13 -2.97 1.05
C 0.04 -0.07 0.12
C 1.48 -0.72 1.84
F -2.95 2.85 -2.40
O 0.83 -0.36 -0.74
O 0.22 -0.13 1.43
SMILES: C=CCOC(=O)OCOC(F)(F)F

22
C6H10O5S
C 2.40 0.64 -0.56
O -1.02 0.05 -0.21
H -2.82 -0.89 -0.39
H 2.72 -0.05 0.22
C -1.89 -1.00 0.16
C -3.06 0.68 2.06
H -2.39 1.45 1.69
H 3.88 1.85 -2.49
H 2.81 1.63 -0.37
C 3.53 0.87 -2.75
C 2.78 0.15 -1.92
O -3.21 -1.93 2.19
S -2.26 -0.89 1.92
H -3.24 0.81 3.13
C 0.29 -0.29 -0.27
O 0.97 0.83 -0.45
O 0.72 -1.41 -0.20
H -1.45 -1.98 0.01
H 3.82 0.48 -3.72
O -1.01 -0.82 2.62
H 2.43 -0.84 -2.19
H -3.99 0.65 1.51
SMILES: C=CCOC(=O)OCS(C)(=O)=O

23
C9H10O4
C -0.45 -1.43 -2.28
C -0.13 -1.25 0.96
H 0.38 -0.98 -1.76
O 1.02 -0.73 1.42
C 0.85 0.55 2.08
O 1.91 2.22 0.69
H -0.30 3.88 -1.06
C 0.23 3.22 -0.40
C -1.17 -2.41 -1.73
O -1.23 -0.79 1.13
H -2.00 -2.85 -2.27
C -0.31 2.23 0.47
C 1.58 3.17 -0.22
O 0.18 -2.36 0.30
H -1.82 -2.89 0.25
C 0.74 1.65 1.11
H -0.66 -4.03 -0.44
H -1.35 1.95 0.60
H 2.40 3.72 -0.64
H -0.02 0.51 2.72
H -0.69 -1.06 -3.27
H 1.75 0.66 2.68
C -0.93 -2.98 -0.37
SMILES: C=CCOC(=O)OCc1ccco1